## Tautomers, calculated (gas phase, 298.15 K, ±0.5 kcal/mol)

tautomer A,tautomer B,ΔH (A to B) (kcal/mol),ΔG (A to B) (kcal/mol)
NCCC(=O)CCO,NCC=C(O)CCO,7.8,8.5
NCCC(=O)CCO,NCCC(O)=CCO,10.4,10.5
NCC(N)C(=O)OCCO,N=C(CN)C(O)OCCO,17.3,16.9
NCC(N)C(=O)OCCO,N=CC(N)C(O)OCCO,20.4,21.1
NCC(N)C(=O)OCCO,NC=C(N)C(O)OCCO,19.9,20.1
NCC(N)C(=O)OCCO,NCC(N)=C(O)OCCO,24.2,23.6
CCc1cccc(Cc2ccccc2)n1,CCC1=CC=CC(=Cc2ccccc2)N1,17.1,17.0
CCc1cccc(Cc2ccccc2)n1,CC=C1C=CC=C(Cc2ccccc2)N1,20.3,20.0
COc1nn[nH]c1N,COc1n[nH][nH]c1=N,14.1,15.2
COc1nn[nH]c1N,COc1n[nH]nc1N,-6.4,-6.4
COc1nn[nH]c1N,COc1[nH]nnc1N,2.3,2.3
Brc1cc(-c2ccncc2)n[nH]1,BrC1=CC(=C2C=CNC=C2)N=N1,24.8,24.9
Brc1cc(-c2ccncc2)n[nH]1,Brc1cc(-c2ccncc2)[nH]n1,0.4,0.4
CC(C)CC(=O)CBr,CC(C)C=C(O)CBr,8.6,8.5
CC(C)CC(=O)CBr,CC(C)CC(O)=CBr,6.8,7.0
CC(=O)NCN=CCC=O,CC(=O)NCN=CC=CO,-3.2,-2.2
CC(=O)NCN=CCC=O,C=C(O)NCN=CCC=O,24.2,24.9
CC(=O)NCN=CCC=O,C=C(O)NCN=CC=CO,21.3,23.2
CC(=O)NCN=CCC=O,CC(O)=NCN=CCC=O,11.0,11.8
CC(=O)OC1CC(C2CC2)OC1=O,C=C(O)OC1CC(C2CC2)OC1=O,24.1,25.5
CC(=O)OC1CC(C2CC2)OC1=O,CC(=O)OC1=C(O)OC(C2CC2)C1,24.8,25.1
CC(=O)OC1CC(C2CC2)OC1=O,C=C(O)OC1=C(O)OC(C2CC2)C1,52.4,52.5